Geometry and vibrations, computed (gas phase, Å, at the energy minimum)

N#C/C=C\[C@H]1C[C@H]1CN, C7H10N2:

19
C7H10N2
C -0.3153 0.8395 0.0987
H -1.7161 -0.3430 1.2962
C -1.6477 0.7314 -0.6176
C 2.2244 2.1722 0.7352
N 2.3388 2.8798 1.6459
C -1.2363 -0.3481 0.3255
H -1.7612 -2.3419 -0.2092
C 0.9212 0.6858 -0.6687
H 2.9589 1.1467 -0.9975
C 2.0831 1.2955 -0.3845
H 0.9714 -1.8400 0.6915
H 0.9005 0.0390 -1.5370
H -1.6098 0.5037 -1.6740
H -0.1876 -2.6054 1.5250
H -0.5212 -1.6487 -1.2167
C -0.8663 -1.7192 -0.1842
N 0.1499 -2.4229 0.5891
H -0.2637 1.5529 0.9091
H -2.4229 1.4228 -0.3269

Harmonic vibrations (cm^-1): 34, 86, 112, 183, 197, 253, 297, 336, 378, 412, 519, 604, 675, 744, 780, 834, 868, 887, 894, 954, 989, 996, 1014, 1065, 1095, 1124, 1139, 1168, 1221, 1245, 1271, 1346, 1363, 1394, 1428, 1455, 1500, 1504, 1666, 1668, 2272, 3049, 3089, 3141, 3154, 3173, 3183, 3215, 3237, 3496, 3580
Zero-point energy: 420 kJ/mol
Entropy at 298.15 K (vibrations below 60 cm^-1 counted as 60): 399.3 J/(mol K)
Rotational constants (GHz): 2.749, 0.913, 0.810

N#C/C=C\[C@H]1C[C@@H]1CN, C7H10N2:

19
C7H10N2
N -1.1777 2.1488 2.8875
C -1.9273 1.9290 0.4203
C -1.5204 0.9053 -0.3462
C -0.6502 -0.1830 0.0932
H -0.3754 -0.1747 1.1401
H 2.1689 0.7659 0.4644
H -0.6714 -2.4016 0.0987
H 3.4941 -0.1188 0.1439
C -0.7982 -1.5475 -0.5498
H -1.8551 0.8808 -1.3770
C 0.3985 -0.7183 -0.8629
H 0.4302 -0.2438 -1.8348
H -1.5589 -1.6564 -1.3083
H -2.5690 2.7042 0.0309
C 1.7395 -1.0791 -0.2935
H 1.5831 -1.5917 0.6648
H 2.2379 -1.7861 -0.9582
N 2.5721 0.1151 -0.1977
C -1.5206 2.0518 1.7844

Harmonic vibrations (cm^-1): 33, 96, 113, 145, 197, 269, 286, 359, 383, 406, 478, 579, 680, 745, 798, 847, 857, 892, 944, 964, 986, 990, 1036, 1070, 1099, 1120, 1166, 1180, 1211, 1224, 1269, 1306, 1337, 1390, 1436, 1466, 1506, 1517, 1658, 1669, 2270, 2973, 3070, 3145, 3160, 3166, 3171, 3216, 3237, 3503, 3592
Zero-point energy: 420 kJ/mol
Entropy at 298.15 K (vibrations below 60 cm^-1 counted as 60): 400.4 J/(mol K)
Rotational constants (GHz): 2.434, 0.953, 0.783